Calculated geometry and vibrations (gas phase, Å, at the energy minimum)

COc1ccc(C(=O)CCC(=O)[S@](C)=O)cc1, C12H14O4S:

Vibrational wavenumbers, cm⁻¹: 21, 32, 37, 68, 81, 103, 114, 129, 177, 208, 220, 230, 244, 256, 303, 314, 323, 336, 382, 417, 423, 473, 498, 519, 526, 568, 609, 641, 685, 712, 725, 750, 821, 831, 848, 922, 958, 962, 975, 986, 991, 998, 1012, 1031, 1072, 1078, 1123, 1133, 1182, 1187, 1195, 1213, 1232, 1271, 1304, 1328, 1333, 1346, 1381, 1399, 1450, 1453, 1458, 1461, 1469, 1481, 1508, 1516, 1556, 1623, 1654, 1729, 1783, 3028, 3049, 3051, 3055, 3096, 3100, 3118, 3163, 3165, 3169, 3197, 3204, 3213, 3225
Zero-point energy: 635 kJ/mol
Entropy at 298.15 K (vibrations below 60 cm^-1 counted as 60): 561.6 J/(mol K)
Rotational constants (GHz): 1.395, 0.152, 0.145

31
C12H14O4S
H -2.303 -2.536 -1.755
O -0.236 1.569 -0.320
C -1.370 -2.345 -1.248
H -1.544 5.473 0.769
H -1.655 -0.217 -1.226
C -0.519 -3.389 -0.883
O -0.771 -4.696 -1.120
C -1.102 4.501 0.972
H -2.845 -4.690 -1.199
H 1.321 -3.941 0.050
H 2.945 2.690 1.389
C 1.985 2.466 0.917
H -2.019 -4.564 -2.773
C 0.682 -3.115 -0.224
O 1.384 5.315 0.466
C -1.983 -5.016 -1.781
H -1.658 3.978 1.747
C 1.028 -1.809 0.065
C 0.915 3.014 1.818
C 0.187 -0.750 -0.296
S 0.558 4.821 1.594
C -1.008 -1.038 -0.951
H -1.994 -6.096 -1.874
H 2.647 0.565 0.148
H 1.803 0.457 1.684
H 1.959 -1.619 0.578
H -1.028 3.901 0.068
O 0.334 2.414 2.681
C 0.515 0.664 0.001
H 1.962 3.019 -0.020
C 1.813 0.973 0.722

COc1ccc(C(=O)CCC(=O)SC)cc1, C12H14O3S:

Vibrational wavenumbers, cm⁻¹: 21, 27, 36, 65, 83, 106, 109, 126, 127, 188, 226, 242, 259, 300, 305, 332, 368, 423, 456, 492, 498, 518, 530, 571, 607, 641, 716, 726, 744, 758, 821, 831, 847, 940, 961, 968, 980, 983, 991, 1012, 1028, 1035, 1079, 1093, 1132, 1183, 1188, 1203, 1213, 1235, 1275, 1302, 1333, 1344, 1354, 1382, 1405, 1449, 1452, 1458, 1468, 1480, 1481, 1508, 1517, 1555, 1624, 1654, 1736, 1742, 3028, 3048, 3057, 3065, 3099, 3099, 3116, 3163, 3166, 3168, 3196, 3203, 3212, 3223
Zero-point energy: 626 kJ/mol
Entropy at 298.15 K (vibrations below 60 cm^-1 counted as 60): 549.2 J/(mol K)
Rotational constants (GHz): 1.559, 0.162, 0.157

30
C12H14O3S
H -0.191 1.488 1.726
C -0.222 -2.930 -0.882
H 0.733 -1.249 -1.819
O -1.315 -4.651 0.442
S 1.289 4.857 -0.749
H 2.379 2.745 0.630
H -0.193 -3.535 -1.775
H -1.803 -6.409 -0.390
H 0.224 6.384 -2.188
C -0.279 -1.334 1.400
H 1.421 0.929 2.144
C 0.280 -0.831 0.220
H 1.457 3.376 1.992
C 1.384 2.798 1.068
C -0.777 -3.417 0.302
C -0.802 -2.613 1.444
O -0.713 3.353 0.039
H -0.888 5.854 -0.900
H -0.311 -0.727 2.293
H -0.554 4.783 -2.276
C 0.471 3.568 0.138
C 0.300 -1.644 -0.910
H -0.314 -5.697 -1.046
H -1.901 -5.034 -1.511
H -1.237 -3.013 2.348
C 0.853 0.537 0.125
C -1.327 -5.486 -0.702
C -0.135 5.534 -1.613
O 1.336 0.947 -0.913
C 0.834 1.415 1.361

COc1ccc(C(=O)CCC=O)cc1, C11H12O3:

Vibrational wavenumbers, cm⁻¹: 25, 42, 72, 93, 109, 128, 146, 237, 240, 259, 302, 318, 336, 423, 435, 498, 521, 562, 591, 642, 664, 696, 740, 788, 829, 830, 846, 891, 958, 981, 991, 1003, 1028, 1032, 1080, 1098, 1132, 1182, 1189, 1212, 1214, 1240, 1278, 1302, 1333, 1344, 1380, 1404, 1418, 1445, 1450, 1459, 1481, 1508, 1517, 1556, 1624, 1654, 1737, 1783, 2940, 3028, 3038, 3053, 3096, 3100, 3108, 3164, 3197, 3205, 3213, 3225
Zero-point energy: 548 kJ/mol
Entropy at 298.15 K (vibrations below 60 cm^-1 counted as 60): 484.9 J/(mol K)
Rotational constants (GHz): 2.105, 0.286, 0.276

26
C11H12O3
C 0.338 -1.477 -0.693
H -1.468 2.851 3.688
H -0.264 -1.216 1.865
H 0.692 1.118 -1.585
O 0.221 -2.550 -0.131
H 0.481 3.180 -0.250
C 0.623 -1.417 -2.183
H 1.099 -3.525 -2.296
C 0.226 -0.201 0.058
C -0.104 -0.249 1.410
C -0.925 -3.273 -2.846
C -0.020 2.148 1.552
H 1.630 -1.017 -2.321
C 0.497 -2.784 -2.821
H -0.535 4.352 3.867
H -0.070 -0.716 -2.647
H 0.251 2.785 4.153
C -0.231 0.911 2.162
H 0.848 -2.767 -3.857
H -0.494 0.842 3.206
C 0.320 2.211 0.199
C -0.490 3.315 3.554
O -0.121 3.339 2.187
O -1.880 -2.577 -2.601
H -1.062 -4.330 -3.132
C 0.436 1.048 -0.538

CP(C)C(=O)CCC(=O)B(O)O, C6H12BO4P:

Vibrational wavenumbers, cm⁻¹: 16, 34, 40, 72, 108, 128, 148, 168, 194, 209, 233, 254, 270, 322, 337, 387, 426, 458, 515, 546, 596, 661, 678, 685, 725, 742, 744, 830, 882, 905, 939, 962, 975, 1008, 1018, 1038, 1058, 1113, 1183, 1228, 1319, 1333, 1358, 1366, 1420, 1447, 1464, 1467, 1472, 1479, 1480, 1484, 1701, 1705, 3035, 3042, 3044, 3052, 3089, 3120, 3124, 3131, 3134, 3146, 3785, 3853
Zero-point energy: 490 kJ/mol
Entropy at 298.15 K (vibrations below 60 cm^-1 counted as 60): 509.1 J/(mol K)
Rotational constants (GHz): 1.536, 0.399, 0.379

24
C6H12BO4P
H -3.897 1.571 -0.399
C -0.468 0.348 0.642
O 3.734 -0.761 -1.405
C -1.226 2.990 0.192
O 3.596 -1.366 0.883
H -1.980 3.774 0.228
O 0.668 0.782 0.598
H 1.078 -1.751 1.537
H 3.147 -0.727 -2.170
C 1.477 -1.526 -0.552
B 3.030 -1.192 -0.334
H 0.367 -2.989 0.498
H -1.438 -1.441 1.304
H 4.526 -1.126 0.892
H -3.440 -0.100 -0.097
P -1.904 1.473 0.957
H -1.228 -1.313 -0.435
H -0.919 2.822 -0.839
C -0.736 -1.139 0.524
H -2.579 0.842 -1.335
H -0.361 3.311 0.768
C -3.053 0.884 -0.355
O 1.038 -1.448 -1.693
C 0.567 -1.919 0.591

CP(C)C(=O)CCC(=O)Br, C6H10BrO2P:

Vibrational wavenumbers, cm⁻¹: 29, 34, 40, 82, 150, 156, 176, 196, 220, 239, 250, 291, 367, 392, 433, 462, 522, 682, 689, 717, 739, 834, 884, 893, 933, 949, 971, 989, 1005, 1081, 1195, 1240, 1320, 1334, 1361, 1385, 1440, 1458, 1464, 1465, 1476, 1481, 1716, 1846, 3040, 3044, 3054, 3075, 3110, 3125, 3129, 3134, 3138, 3146
Zero-point energy: 398 kJ/mol
Entropy at 298.15 K (vibrations below 60 cm^-1 counted as 60): 480.2 J/(mol K)
Rotational constants (GHz): 2.026, 0.308, 0.303

20
C6H10BrO2P
C 0.595 0.397 -2.792
Br -1.423 2.446 3.489
C -0.973 1.109 2.129
H 0.342 0.035 3.372
H -1.353 -1.839 -2.334
O 1.268 1.274 -0.118
C 0.910 0.116 -0.049
H -0.092 -1.300 1.229
H 0.363 -0.041 -3.762
C 0.690 -0.546 1.303
H 1.548 0.916 -2.864
H 1.617 -1.067 1.554
O -1.728 0.872 1.249
H -1.664 -0.611 -1.087
C -1.023 -1.444 -1.373
H -0.175 1.115 -2.516
P 0.741 -0.945 -1.560
H -1.115 -2.242 -0.640
C 0.367 0.477 2.376
H 1.104 1.279 2.394